Calculated tautomeric equilibria (isolated molecules, 298.15 K, ±0.4 to 1 kcal/mol):

{"tautomer_a": "ON=Cc1nccs1", "tautomer_b": "ON=C=C1NC=CS1", "delta_h_a_to_b_kcal_per_mol": 44.0, "delta_g_a_to_b_kcal_per_mol": 42.3, "b_at_equilibrium": "<1"}
{"tautomer_a": "ON=Cc1nccs1", "tautomer_b": "O=NC=C1NC=CS1", "delta_h_a_to_b_kcal_per_mol": 22.8, "delta_g_a_to_b_kcal_per_mol": 22.7, "b_at_equilibrium": "<1"}
{"tautomer_a": "ON=Cc1nccs1", "tautomer_b": "O=NCc1nccs1", "delta_h_a_to_b_kcal_per_mol": 18.9, "delta_g_a_to_b_kcal_per_mol": 17.8, "b_at_equilibrium": "<1"}
{"tautomer_a": "CC(=O)COC(=O)COO", "tautomer_b": "CC(O)=COC(=O)COO", "delta_h_a_to_b_kcal_per_mol": 9.3, "delta_g_a_to_b_kcal_per_mol": 9.4, "b_at_equilibrium": "<1"}
{"tautomer_a": "CC(=O)COC(=O)COO", "tautomer_b": "C=C(O)COC(=O)COO", "delta_h_a_to_b_kcal_per_mol": 10.4, "delta_g_a_to_b_kcal_per_mol": 11.3, "b_at_equilibrium": "<1"}
{"tautomer_a": "CC(=O)COC(=O)COO", "tautomer_b": "CC(O)=COC(O)=COO", "delta_h_a_to_b_kcal_per_mol": 34.0, "delta_g_a_to_b_kcal_per_mol": 33.2, "b_at_equilibrium": "<1"}
{"tautomer_a": "CC(=O)COC(=O)COO", "tautomer_b": "CC(=O)COC(O)=COO", "delta_h_a_to_b_kcal_per_mol": 27.8, "delta_g_a_to_b_kcal_per_mol": 27.7, "b_at_equilibrium": "<1"}
{"tautomer_a": "CCc1c(C(C)=O)c(N)cc(Cl)c1C(=O)Nc1cnccc1F", "tautomer_b": "C=C(O)c1c(N)cc(Cl)c(C(=O)Nc2cnccc2F)c1CC", "delta_h_a_to_b_kcal_per_mol": 9.9, "delta_g_a_to_b_kcal_per_mol": 9.8, "b_at_equilibrium": "<1"}
{"tautomer_a": "CCc1c(C(C)=O)c(N)cc(Cl)c1C(=O)Nc1cnccc1F", "tautomer_b": "CCC1=C(C(C)=O)C(=N)C=C(Cl)C1=C(O)Nc1cnccc1F", "delta_h_a_to_b_kcal_per_mol": 43.0, "delta_g_a_to_b_kcal_per_mol": 43.1, "b_at_equilibrium": "<1"}